Bond dissociation enthalpy by substituent (calculated, isolated molecules, 298.15 K, ±0.6 kcal/mol)

substituent: molecule; product; bond dissociation enthalpy (kcal/mol)
methylthio: CSC(=O)CC(=O)c1ccc(Cl)cc1; CS[C]=O + [CH2]C(=O)c1ccc(Cl)cc1; 75.9
H: O=CCC(=O)c1ccc(Cl)cc1; [CH]=O + [CH2]C(=O)c1ccc(Cl)cc1; 76.4
isopropyl: CC(C)C(=O)CC(=O)c1ccc(Cl)cc1; CC(C)[C]=O + [CH2]C(=O)c1ccc(Cl)cc1; 77.5
2-oxopropyl: CC(=O)CC(=O)CC(=O)c1ccc(Cl)cc1; CC(=O)C[C]=O + [CH2]C(=O)c1ccc(Cl)cc1; 79.0
propargyl: C#CCC(=O)CC(=O)c1ccc(Cl)cc1; C#CC[C]=O + [CH2]C(=O)c1ccc(Cl)cc1; 79.2
2-furyl: O=C(CC(=O)c1ccco1)c1ccc(Cl)cc1; [CH2]C(=O)c1ccc(Cl)cc1 + O=[C]c1ccco1; 79.7